**Bond lengths and angles of C=C(C)COC(=O)/C=C/C(=O)O, computed (gas phase, atoms numbered as in the SMILES, hydrogens last)**

bond: length (Å)
- C1=C2: 1.333
- C2-C3: 1.498
- C2-C4: 1.494
- C4-O5: 1.444
- O5-C6: 1.340
- C6=O7: 1.205
- C6-C8: 1.483
- C8=C9: 1.333
- C9-C10: 1.481
- C10=O11: 1.204
- C10-O12: 1.347

angle: value (degrees)
- C1-C2-C3: 123.3
- C1-C2-C4: 120.1
- C3-C2-C4: 116.6
- C2-C4-O5: 107.8
- C4-O5-C6: 114.5
- O5-C6-O7: 124.3
- O5-C6-C8: 110.6
- O7-C6-C8: 125.1
- C6-C8-C9: 120.3
- C8-C9-C10: 120.0
- C9-C10-O11: 125.6
- C9-C10-O12: 111.2
- O11-C10-O12: 123.2